Bond strengths, calculated (isolated molecules, 298.15 K, ±2 kJ/mol):

**CC(C)(C)CC=CC1CC1**

| bond | radicals formed | bond dissociation enthalpy (kJ/mol) |
| --- | --- | --- |
| C-C | [CH]=CCC(C)(C)C + [CH]1CC1 | 465.2 |
| C-H | CC(C)(C)CC=CC1[CH]C1 + hydrogen atom, [H] | 453.5 |
| C-H | CC(C)(C)C[C]=CC1CC1 + hydrogen atom, [H] | 452.1 |
| C-H | CC(C)(C)CC=[C]C1CC1 + hydrogen atom, [H] | 451.5 |
| C-H | [CH2]C(C)(C)CC=CC1CC1 + hydrogen atom, [H] | 429.0 |
| C-C | [CH2]C(C)(C)C + [CH]=CC1CC1 | 425.7 |
| C-H | CC(C)(C)CC=C[C]1CC1 + hydrogen atom, [H] | 400.1 |
| C-H | CC(C)(C)[CH]C=CC1CC1 + hydrogen atom, [H] | 371.3 |
| C-C | methyl radical, [CH3] + C[C](C)CC=CC1CC1 | 366.6 |
| C-C | tert-butyl radical, C[C](C)C + [CH2]C=CC1CC1 | 298.2 |

**CC(C)(C)CC=CC=O**

| bond | radicals formed | bond dissociation enthalpy (kJ/mol) |
| --- | --- | --- |
| C-H | CC(C)(C)CC=[C]C=O + hydrogen atom, [H] | 460.4 |
| C-H | CC(C)(C)C[C]=CC=O + hydrogen atom, [H] | 451.8 |
| C-C | [CH2]C(C)(C)C + [CH]=CC=O | 433.2 |
| C-H | [CH2]C(C)(C)CC=CC=O + hydrogen atom, [H] | 429.8 |
| C-C | [CH]=CCC(C)(C)C + formyl radical, [CH]=O | 411.6 |
| C-H | CC(C)(C)CC=C[C]=O + hydrogen atom, [H] | 377.6 |
| C-C | methyl radical, [CH3] + C[C](C)CC=CC=O | 365.9 |
| C-H | CC(C)(C)[CH]C=CC=O + hydrogen atom, [H] | 358.7 |
| C-C | tert-butyl radical, C[C](C)C + [CH2]C=CC=O | 294.2 |

**CC(C)(C)CC=CC=[N+]=[N-]**

| bond | radicals formed | bond dissociation enthalpy (kJ/mol) |
| --- | --- | --- |
| C-H | CC(C)(C)C[C]=CC=[N+]=[N-] + hydrogen atom, [H] | 454.6 |
| C-C | [CH]=CCC(C)(C)C + [CH]=[N+]=[N-] | 429.4 |
| C-C | [CH2]C(C)(C)C + [CH]=CC=[N+]=[N-] | 428.5 |
| C-H | [CH2]C(C)(C)CC=CC=[N+]=[N-] + hydrogen atom, [H] | 427.3 |
| C-H | CC(C)(C)CC=C[C]=[N+]=[N-] + hydrogen atom, [H] | 384.4 |
| C-H | CC(C)(C)CC=[C]C=[N+]=[N-] + hydrogen atom, [H] | 379.7 |
| C-C | methyl radical, [CH3] + C[C](C)CC=CC=[N+]=[N-] | 367.1 |
| C-H | CC(C)(C)[CH]C=CC=[N+]=[N-] + hydrogen atom, [H] | 342.2 |
| C-C | tert-butyl radical, C[C](C)C + [CH2]C=CC=[N+]=[N-] | 273.8 |

**CC(C)(C)CC=CCO**

| bond | radicals formed | bond dissociation enthalpy (kJ/mol) |
| --- | --- | --- |
| C-H | CC(C)(C)CC=[C]CO + hydrogen atom, [H] | 459.5 |
| C-H | CC(C)(C)C[C]=CCO + hydrogen atom, [H] | 450.3 |
| O-H | CC(C)(C)CC=CC[O] + hydrogen atom, [H] | 441.6 |
| C-H | [CH2]C(C)(C)CC=CCO + hydrogen atom, [H] | 427.2 |
| C-C | [CH2]C(C)(C)C + [CH]=CCO | 425.5 |
| C-C | [CH]=CCC(C)(C)C + [CH2]O | 409.8 |
| C-H | CC(C)(C)[CH]C=CCO + hydrogen atom, [H] | 369.3 |
| C-C | methyl radical, [CH3] + C[C](C)CC=CCO | 366.2 |
| C-H | CC(C)(C)CC=C[CH]O + hydrogen atom, [H] | 338.2 |
| C-O | [CH2]C=CCC(C)(C)C + hydroxyl radical, [OH] | 331.3 |
| C-C | tert-butyl radical, C[C](C)C + [CH2]C=CCO | 302.7 |

**CC(C)(C)CC=CCc1ccccc1**

| bond | radicals formed | bond dissociation enthalpy (kJ/mol) |
| --- | --- | --- |
| C-H | CC(C)(C)CC=CCc1cc[c]cc1 + hydrogen atom, [H] | 472.1 |
| C-H | CC(C)(C)CC=CCc1[c]cccc1 + hydrogen atom, [H] | 470.9 |
| C-H | CC(C)(C)CC=CCc1c[c]ccc1 + hydrogen atom, [H] | 470.4 |
| C-H | CC(C)(C)CC=[C]Cc1ccccc1 + hydrogen atom, [H] | 453.4 |
| C-H | CC(C)(C)C[C]=CCc1ccccc1 + hydrogen atom, [H] | 451.0 |
| C-H | [CH2]C(C)(C)CC=CCc1ccccc1 + hydrogen atom, [H] | 428.1 |
| C-C | [CH2]C(C)(C)C + [CH]=CCc1ccccc1 | 427.3 |
| C-C | [CH]=CCC(C)(C)C + benzyl radical, [CH2]c1ccccc1 | 373.7 |
| C-C | [CH2]C=CCC(C)(C)C + phenyl radical, [c]1ccccc1 | 369.2 |
| C-C | methyl radical, [CH3] + C[C](C)CC=CCc1ccccc1 | 366.5 |
| C-H | CC(C)(C)[CH]C=CCc1ccccc1 + hydrogen atom, [H] | 359.9 |
| C-H | CC(C)(C)CC=C[CH]c1ccccc1 + hydrogen atom, [H] | 340.0 |
| C-C | tert-butyl radical, C[C](C)C + [CH2]C=CCc1ccccc1 | 304.4 |

**CC(C)(C)CC=CN**

| bond | radicals formed | bond dissociation enthalpy (kJ/mol) |
| --- | --- | --- |
| C-H | CC(C)(C)C[C]=CN + hydrogen atom, [H] | 459.2 |
| C-H | CC(C)(C)CC=[C]N + hydrogen atom, [H] | 446.9 |
| C-H | [CH2]C(C)(C)CC=CN + hydrogen atom, [H] | 428.9 |
| C-C | [CH2]C(C)(C)C + [CH]=CN | 428.8 |
| C-N | [CH]=CCC(C)(C)C + amino radical, [NH2] | 427.2 |
| C-C | methyl radical, [CH3] + C[C](C)CC=CN | 368.7 |
| C-H | CC(C)(C)[CH]C=CN + hydrogen atom, [H] | 364.6 |
| N-H | CC(C)(C)CC=C[NH] + hydrogen atom, [H] | 361.7 |
| C-C | tert-butyl radical, C[C](C)C + [CH2]C=CN | 290.5 |

**CC(C)(C)CC=CO**

| bond | radicals formed | bond dissociation enthalpy (kJ/mol) |
| --- | --- | --- |
| C-H | CC(C)(C)C[C]=CO + hydrogen atom, [H] | 459.7 |
| C-O | [CH]=CCC(C)(C)C + hydroxyl radical, [OH] | 458.7 |
| C-H | CC(C)(C)CC=[C]O + hydrogen atom, [H] | 458.6 |
| C-C | [CH2]C(C)(C)C + [CH]=CO | 429.9 |
| C-H | [CH2]C(C)(C)CC=CO + hydrogen atom, [H] | 428.7 |
| C-H | CC(C)(C)[CH]C=CO + hydrogen atom, [H] | 370.9 |
| C-C | methyl radical, [CH3] + C[C](C)CC=CO | 368.4 |
| O-H | CC(C)(C)CC=C[O] + hydrogen atom, [H] | 343.5 |
| C-C | tert-butyl radical, C[C](C)C + [CH2]C=CO | 297.2 |

**CC(C)(C)CC=CS(C)(=O)=O**

| bond | radicals formed | bond dissociation enthalpy (kJ/mol) |
| --- | --- | --- |
| C-H | CC(C)(C)CC=[C]S(C)(=O)=O + hydrogen atom, [H] | 467.0 |
| C-H | CC(C)(C)C[C]=CS(C)(=O)=O + hydrogen atom, [H] | 445.1 |
| C-H | [CH2]S(=O)(=O)C=CCC(C)(C)C + hydrogen atom, [H] | 435.6 |
| C-C | [CH2]C(C)(C)C + [CH]=CS(C)(=O)=O | 431.7 |
| C-H | [CH2]C(C)(C)CC=CS(C)(=O)=O + hydrogen atom, [H] | 428.4 |
| C-C | methyl radical, [CH3] + C[C](C)CC=CS(C)(=O)=O | 366.9 |
| C-H | CC(C)(C)[CH]C=CS(C)(=O)=O + hydrogen atom, [H] | 364.8 |
| C-S | [CH]=CCC(C)(C)C + C[S](=O)=O | 345.0 |
| C-C | tert-butyl radical, C[C](C)C + [CH2]C=CS(C)(=O)=O | 306.9 |
| C-S | CC(C)(C)CC=C[S](=O)=O + methyl radical, [CH3] | 300.4 |